**Isomers, calculated (isolated molecules, 298.15 K, ±1.8 kJ/mol)**

C10H8ClF

isomer: ΔH relative to the lowest isomer listed (kJ/mol)
Fc1ccc(/C=C/C=C\Cl)cc1: 0
F/C=C\C=C\c1ccc(Cl)cc1: 5
FCC=C=Cc1ccc(Cl)cc1: 72
FC=C=CCc1ccc(Cl)cc1: 100
Fc1ccc([C@H]2C=C2CCl)cc1: 148

C20H38N2S

CC(C)[C@H]1CCC[C@H]2NCNC[C@H]2[C@@H]1CC[C@@H]1CCCSCC1: 0
CC(C)[C@H]1CCC[C@H]2NCNC[C@H]2[C@@H]1CC[C@H]1CCCSCC1: 6
CC(C)[C@H]1CCC[C@H]2NCNC[C@@H]2[C@H]1CC[C@H]1CCCSCC1: 11
CC(C)[C@H]1CCC[C@@H]2NCNC[C@H]2[C@H]1CC[C@@H]1CCCSCC1: 15